Relaxed molecules, calculated positions (bohr). Atoms in the order of the SMILES, hydrogens last

atom x y z
C1 1.817 -2.061 2.818
C2 1.314 0.058 0.958
O3 1.369 -0.886 -1.611
N4 3.810 -1.258 -2.610
O5 5.592 -0.627 -1.341
O6 3.772 -2.170 -4.682
P7 -1.797 1.585 1.478
C8 -3.929 -0.868 0.266
C9 -1.814 3.771 -1.211
H10 1.729 -1.330 4.738
H11 3.683 -2.869 2.514
H12 0.409 -3.549 2.618
H13 2.741 1.533 1.131
H14 -3.413 -1.491 -1.624
H15 -5.834 -0.090 0.225
H16 -3.947 -2.481 1.543
H17 -1.481 2.806 -2.998
H18 -3.643 4.713 -1.278
H19 -0.372 5.213 -0.934

SMILES: C[C@@H](O[N+](=O)[O-])P(C)C

atom x y z
C1 3.347 -2.116 -1.498
S2 1.307 -0.551 -3.602
O3 2.763 1.019 -5.242
O4 -0.468 -2.326 -4.595
C5 -0.378 1.447 -1.577
C6 -1.106 3.746 -1.090
C7 -2.204 1.751 0.509
O8 -1.268 1.638 3.048
C9 -1.852 -0.483 4.301
F10 -1.031 -2.564 3.106
F11 -4.340 -0.773 4.612
F12 -0.780 -0.397 6.547
H13 2.223 -3.145 -0.122
H14 4.567 -0.730 -0.604
H15 4.447 -3.412 -2.656
H16 -1.067 5.726 -1.527
H17 -4.161 1.172 0.393

SMILES: CS(=O)(=O)C1=C[C@@H]1OC(F)(F)F

atom x y z
C1 6.731 0.180 0.319
C2 4.723 1.179 0.726
C3 2.270 2.377 1.148
C4 0.200 1.473 -0.667
C5 -2.197 3.106 -0.459
C6 -4.416 1.314 -0.996
C7 -3.326 -1.230 -0.363
C8 -0.811 -1.158 -0.177
C9 0.917 -3.361 0.287
C10 -0.460 -5.740 0.554
N11 -1.586 -7.601 0.759
H12 8.507 -0.691 -0.022
H13 2.493 4.416 0.930
H14 1.663 2.052 3.094
H15 0.969 1.550 -2.586
H16 -2.142 4.741 -1.706
H17 -2.345 3.796 1.480
H18 -4.977 1.371 -2.984
H19 -6.088 1.771 0.113
H20 -4.447 -2.928 -0.179
H21 2.048 -3.067 1.985
H22 2.268 -3.549 -1.261

SMILES: C#CC[C@@H]1CCC=C1CC#N